Enthalpies of isomers, calculated (isolated molecules, 298.15 K, ±0.9 kJ/mol)

C16H19N3OSi

| isomer | ΔH relative to the lowest isomer listed (kJ/mol) |
| --- | --- |
| C[Si](C)(C)/C(=N\c1ccnc(C(N)=O)c1)c1ccccc1 | 0 |
| C[Si](C)(C)/C(=N/c1ccnc(C(N)=O)c1)c1ccccc1 | 2 |

C6H9F3O2

| isomer | ΔH relative to the lowest isomer listed (kJ/mol) |
| --- | --- |
| C[C@H]1CO[C@H](OC(F)(F)F)C1 | 0 |
| C[C@H]1CO[C@@H](OC(F)(F)F)C1 | 2 |

C7H16OSi

| isomer | ΔH relative to the lowest isomer listed (kJ/mol) |
| --- | --- |
| C/C(=C\[Si](C)(C)C)CO | 0 |
| C/C(=C/[Si](C)(C)C)CO | 1 |